# Calculated reaction thermochemistry (gas phase, 298.15 K, ±2 kJ/mol)

| reaction | type | heat of reaction (kJ/mol) | ΔG (kJ/mol) |
| --- | --- | --- | --- |
| C[Si](C)(C)C=C=O + chlorine (ClCl) ⇌ C[Si](C)(C=C=O)CCl + hydrogen chloride (Cl) | chlorination of a saturated carbon | -107.4 | -105.9 |